# Reaction thermochemistry, computed (gas phase, 298.15 K, from a machine-learned potential, ±0.7 kcal/mol)

reaction	type	ΔH (kcal/mol)	Gibbs energy of reaction (kcal/mol)	log10 K
CC(=O)c1cccc(NCO)c1 + CN = CN=C(C)c1cccc(NCO)c1 + O	imine formation with methylamine	0.8	2.0	-1.5
CC(=O)c1cccc(NCO)c1 + ClCl = CC(=O)c1cccc(NC(O)Cl)c1 + Cl	chlorination of a saturated carbon	-32.4	-31.6	23.2
CC(=O)c1cccc(NCO)c1 + C#N = CC(O)(C#N)c1cccc(NCO)c1	addition of hydrogen cyanide to the carbonyl group	-7.4	4.1	-3.0
CC(=O)c1cccc(NCO)c1 + ClCl = CC(=O)c1cc(NCO)ccc1Cl + Cl	chlorination of the aromatic ring	-24.9	-24.2	17.7
CN(C)C1C=CC(F)C=C1 + Br = CN(C)C1C=CC(F)CC1Br	addition of hydrogen bromide to the C=C bond	-15.7	-4.3	3.1
CN(C)C1C=CC(F)C=C1 + O = CN(C)C1C=CC(F)C(O)C1	addition of water to the C=C bond	-10.5	1.2	-0.9
CN(C)C1C=CC(F)C=C1 + Br = CN(C)C1C=CC(F)C(Br)C1	addition of hydrogen bromide to the C=C bond	-16.1	-4.9	3.6
CN(C)C1C=CC(F)C=C1 + BrBr = CN(C)C1C=CC(F)C(Br)C1Br	addition of bromine to the C=C bond	-25.7	-13.9	10.2